Conformers (computed, gas phase, atoms numbered as in the SMILES, hydrogens last, machine-learned potential, ±0.1 kcal/mol)

**Fc1ccc([C@H]2CC[C@@H](C(F)(F)F)CC2)cc1**

conformer  shape                                                                       relative energy (kcal/mol)
1          C4-C5-C6-C7 118°; C8-C9-C10-F11 -57°; C5 on C6 equatorial; C10 on C9 axial  0.00
2          C4-C5-C6-C7 -54°; C8-C9-C10-F11 66°                                         4.04
3          C4-C5-C6-C7 113°; C8-C9-C10-F11 -62°                                        4.50

**Fc1ccc([C@H]2CC[C@@H](C3CC3)CC2)cc1**

conformer  shape                                                                     relative energy (kcal/mol)
1          C4-C5-C6-C7 114°; C8-C9-C10-C11 3°; C5 on C6 equatorial; C10 on C9 axial  0.00
2          C4-C5-C6-C7 113°; C8-C9-C10-C11 -84°                                      2.07
3          C4-C5-C6-C7 118°; C8-C9-C10-C11 -152°                                     2.94

**Fc1ccc([C@H]2CC[C@@H](CCl)CC2)cc1**

conformer  shape                                                                         relative energy (kcal/mol)
1          C4-C5-C6-C7 -63°; C8-C9-C10-Cl11 -173°; C5 on C6 equatorial; C10 on C9 axial  0.00
2          C4-C5-C6-C7 -62°; C8-C9-C10-Cl11 65°; C5 on C6 equatorial; C10 on C9 axial    2.55
3          C4-C5-C6-C7 127°; C8-C9-C10-Cl11 -171°                                        4.49
4          C4-C5-C6-C7 110°; C8-C9-C10-Cl11 59°                                          4.76

**Fc1ccc([C@H]2CC[C@H](CCl)CC2)cc1**

conformer  shape                                                                             relative energy (kcal/mol)
1          C4-C5-C6-C7 117°; C8-C9-C10-Cl11 173°; C5 on C6 equatorial; C10 on C9 equatorial  0.00
2          C4-C5-C6-C7 120°; C8-C9-C10-Cl11 171°                                             6.82
3          C4-C5-C6-C7 122°; C8-C9-C10-Cl11 179°                                             7.07
4          C4-C5-C6-C7 -67°; C8-C9-C10-Cl11 60°                                              7.15